Calculated bond dissociation enthalpy by substituent (isolated molecules, 298.15 K, ±2 kJ/mol)

substituent: molecule | product | bond dissociation enthalpy (kJ/mol)
- formyl: CC(C=O)CCC(=O)O | C[CH]C=O + [CH2]CC(=O)O | 328.6
- dimethylamino: CC(CCC(=O)O)N(C)C | C[CH]N(C)C + [CH2]CC(=O)O | 343.3
- azido: CC(CCC(=O)O)N=[N+]=[N-] | C[CH]N=[N+]=[N-] + [CH2]CC(=O)O | 343.6
- peroxycarboxy: CC(CCC(=O)O)C(=O)OO | C[CH]C(=O)OO + [CH2]CC(=O)O | 347.8
- trifluoromethyl: CC(CCC(=O)O)C(F)(F)F | C[CH]C(F)(F)F + [CH2]CC(=O)O | 375.8
- hydroxymethyl: CC(CO)CCC(=O)O | C[CH]CO + [CH2]CC(=O)O | 376.0
- fluoro: CC(F)CCC(=O)O | C[CH]F + [CH2]CC(=O)O | 385.5
- sulfooxy: CC(CCC(=O)O)OS(=O)(=O)O | C[CH]OS(=O)(=O)O + [CH2]CC(=O)O | 405.5

- acetamido: CC(=O)Nc1ccc(NC(C)=O)[nH]1 | CC(=O)NC1=CC=C(NC(C)=O)[N]1 + [H] | 316.0
- fluoro: CC(=O)Nc1ccc(F)[nH]1 | CC(=O)NC1=CC=C(F)[N]1 + [H] | 321.1
- acetoxy: CC(=O)Nc1ccc(OC(C)=O)[nH]1 | CC(=O)NC1=CC=C(OC(C)=O)[N]1 + [H] | 328.4
- mercapto: CC(=O)Nc1ccc(S)[nH]1 | CC(=O)NC1=CC=C(S)[N]1 + [H] | 334.7
- methylthio: CSc1ccc(NC(C)=O)[nH]1 | CSC1=CC=C(NC(C)=O)[N]1 + [H] | 334.8
- chloro: CC(=O)Nc1ccc(Cl)[nH]1 | CC(=O)NC1=CC=C(Cl)[N]1 + [H] | 337.0
- formyl: CC(=O)Nc1ccc(C=O)[nH]1 | CC(=O)NC1=CC=C(C=O)[N]1 + [H] | 371.1
- methoxycarbonyl: COC(=O)c1ccc(NC(C)=O)[nH]1 | COC(=O)C1=CC=C(NC(C)=O)[N]1 + [H] | 375.7